Calculated isomers (gas phase, 298.15 K):

C3H7FS (±1 kJ/mol):

isomer,relative enthalpy (kJ/mol)
C[C@H](F)CS,0.0
C[C@H](S)CF,11.1
CCSCF,28.5
FCCCS,18.7
CS[C@H](C)F,10.9
CSCCF,29.3

C11H22BNO4S (±1.2 kJ/mol):

isomer,relative enthalpy (kJ/mol)
CC(=O)[C@]1(S)[C@H](O)C[C@H](B(O)O)N[C@@H]1C(C)(C)C,0.8
CC(=O)[C@]1(S)[C@@H](O)C[C@@H](B(O)O)N[C@H]1C(C)(C)C,0.0
CC(=O)[C@]1(S)[C@@H](O)C[C@H](B(O)O)N[C@H]1C(C)(C)C,13.2
CC(=O)[C@]1(S)[C@H](C(C)(C)C)N[C@H](B(O)O)C[C@H]1O,22.5

C9H9ClFNO (±2 kJ/mol):

isomer,relative enthalpy (kJ/mol)
NC(=O)C[C@H](F)c1ccc(Cl)cc1,0.0
N=C(Cc1ccc(F)cc1)OCCl,99.1
O=CN(CCl)Cc1ccc(F)cc1,58.4
O=C(CCl)NCc1ccc(F)cc1,29.5

C11H8ClNO2 (±1 kJ/mol):

isomer,relative enthalpy (kJ/mol)
N#CCOC(=O)/C=C/c1ccc(Cl)cc1,0.0
N#CCOC(=O)/C=C\c1ccc(Cl)cc1,18.8

C11H12O3 (±1 kJ/mol):

isomer,relative enthalpy (kJ/mol)
COC(=O)/C=C\[C@H](O)c1ccccc1,2.5
COC(=O)/C=C/[C@H](O)c1ccccc1,0.0

C18H29ClN2O2S (±1.4 kJ/mol):

isomer,relative enthalpy (kJ/mol)
O/N=C/[C@]1(Cl)CCC[C@H]2C[C@]2(O[C@]23CCCCC[C@H]2SCN3)CC1,6.4
O/N=C/[C@]1(Cl)CCC[C@H]2C[C@]2(O[C@@]23CCCCC[C@@H]2SCN3)CC1,0.0
O/N=C/[C@]1(Cl)CCC[C@@H]2C[C@]2(O[C@@]23CCCCC[C@H]2SCN3)CC1,3.6
O/N=C/[C@]1(Cl)CCC[C@H]2C[C@@]2(O[C@]23CCCCC[C@@H]2SCN3)CC1,4.7

C18H34N2OS2Si (±1.4 kJ/mol):

isomer,relative enthalpy (kJ/mol)
CN[C@]12CC[C@H]1[C@H]([Si](C)(C)CCS[C@@H]1CCCS[C@H]3O[C@@H]13)[C@@H](N)C2,3.8
CN[C@]12CC[C@H]1[C@H]([Si](C)(C)CCS[C@@H]1CCCS[C@H]3O[C@H]13)[C@@H](N)C2,63.4
CN[C@]12CC[C@H]1[C@H]([Si](C)(C)CCS[C@H]1CCCS[C@@H]3O[C@H]31)[C@@H](N)C2,67.8
CN[C@]12CC[C@H]1[C@H]([Si](C)(C)CCS[C@H]1CCCS[C@@H]3O[C@@H]31)[C@@H](N)C2,0.0

C8H15NSi (±1.9 kJ/mol):

isomer,relative enthalpy (kJ/mol)
Cc1ccc([Si](C)(C)C)[nH]1,47.6
C=C[C@H]([SiH3])N/C=C\C1CC1,405.7
Cc1ccn([Si](C)(C)C)c1,0.0
C=C[C@H](N/C=C/[SiH3])C1CC1,380.3
C#CC/C(=N/C)[Si](C)(C)C,297.5
Cc1c[nH]cc1[Si](C)(C)C,52.6
CC(C)(C)c1ccc([SiH3])[nH]1,166.0